Enthalpies of isomers of C16H30N4O4, computed (isolated molecules, 298.15 K, ±0.015 eV)

isomer: enthalpy above the lowest of these (eV)
- CN(C)[C@H]1C[C@H](/C=C/NO)[C@@H](/C=N/O)[C@@]2(CO)CCCC[C@]12NO: 0.365
- CN(C)[C@H]1C[C@H](/C=C\NO)[C@@H](/C=N/O)[C@@]2(CO)CCCC[C@]12NO: 0.286
- CN(C)[C@H]1C[C@H](/C=C\NO)[C@@H](/C=N\O)[C@@]2(CO)CCCC[C@@]12NO: 0.244
- CN(C)[C@H]1C[C@@H](/C=C/NO)[C@H](/C=N/O)[C@@]2(CO)CCCC[C@@]12NO: 0.000